**Conformers (calculated, gas phase, atoms numbered as in the SMILES, hydrogens last, from a machine-learned potential, ±0.1 kcal/mol)**

O=C[C@@H](Cl)/C=C\OC(F)(F)F

conformer	shape	energy above the lowest (kcal/mol)
1	O1-C2-C3-Cl4 -126°; C2-C3-C5-C6 139°; C5-C6-O7-C8 -173°; C6-O7-C8-F9 180°	0.00
2	O1-C2-C3-Cl4 126°; C2-C3-C5-C6 121°; C5-C6-O7-C8 -177°; C6-O7-C8-F9 60°	0.58
3	O1-C2-C3-Cl4 143°; C2-C3-C5-C6 -18°; C5-C6-O7-C8 170°; C6-O7-C8-F9 61°	1.98

O=C[C@@H](Cl)/C=C/S

conformer	shape	energy above the lowest (kcal/mol)
1	O1-C2-C3-Cl4 -127°; C2-C3-C5-C6 131°; C5-C6-S7-H12 -1°	0.00
2	O1-C2-C3-Cl4 139°; C2-C3-C5-C6 -112°; C5-C6-S7-H12 -2°	0.01
3	O1-C2-C3-Cl4 125°; C2-C3-C5-C6 120°; C5-C6-S7-H12 179°	0.12
4	O1-C2-C3-Cl4 135°; C2-C3-C5-C6 -107°; C5-C6-S7-H12 170°	0.17
5	O1-C2-C3-Cl4 135°; C2-C3-C5-C6 16°; C5-C6-S7-H12 0°	0.94

O=C[C@@H](Cl)/C=C/c1ccccc1

conformer	shape	energy above the lowest (kcal/mol)
1	O1-C2-C3-Cl4 137°; C2-C3-C5-C6 -110°; C5-C6-C7-C8 167°	0.00
2	O1-C2-C3-Cl4 -125°; C2-C3-C5-C6 132°; C5-C6-C7-C8 -180°	0.10
3	O1-C2-C3-Cl4 131°; C2-C3-C5-C6 16°; C5-C6-C7-C8 -165°	0.74
4	O1-C2-C3-Cl4 -157°; C2-C3-C5-C6 -131°; C5-C6-C7-C8 -15°	0.98

O=C[C@@H](Cl)/C=C\c1ccccc1

conformer	shape	energy above the lowest (kcal/mol)
1	O1-C2-C3-Cl4 134°; C2-C3-C5-C6 108°; C5-C6-C7-C8 -39°	0.00
2	O1-C2-C3-Cl4 -130°; C2-C3-C5-C6 138°; C5-C6-C7-C8 41°	0.38
3	O1-C2-C3-Cl4 -150°; C2-C3-C5-C6 109°; C5-C6-C7-C8 134°	0.91

O=C[C@@H](F)/C=C\C(=O)O

conformer	shape	energy above the lowest (kcal/mol)
1	O1-C2-C3-F4 -148°; C2-C3-C5-C6 79°; C5-C6-C7-O8 4°; C6-C7-O9-H14 179°	0.00
2	O1-C2-C3-F4 -157°; C2-C3-C5-C6 77°; C5-C6-C7-O8 -168°; C6-C7-O9-H14 -179°	1.71
3	O1-C2-C3-F4 -179°; C2-C3-C5-C6 90°; C5-C6-C7-O8 134°; C6-C7-O9-H14 -10°; hydrogen bond O9-H···O1 1.83 Å	3.07
4	O1-C2-C3-F4 -156°; C2-C3-C5-C6 178°; C5-C6-C7-O8 161°; C6-C7-O9-H14 179°	3.53

O=C[C@@H](F)/C=C\C(F)(F)F

conformer	shape	energy above the lowest (kcal/mol)
1	O1-C2-C3-F4 -160°; C2-C3-C5-C6 81°; C5-C6-C7-F8 123°	0.00
2	O1-C2-C3-F4 -3°; C2-C3-C5-C6 88°; C5-C6-C7-F8 100°	0.46
3	O1-C2-C3-F4 -152°; C2-C3-C5-C6 136°; C5-C6-C7-F8 13°	1.36
4	O1-C2-C3-F4 164°; C2-C3-C5-C6 -90°; C5-C6-C7-F8 159°	1.65
5	O1-C2-C3-F4 177°; C2-C3-C5-C6 -126°; C5-C6-C7-F8 65°	1.69